Reaction enthalpies from bond strengths, calculated (gas phase, 298.15 K, bond dissociation enthalpies in kJ/mol, ±3 kJ/mol)

COCC(=O)C=CCCc1ccccc1 + Br -> BrC=CCCc1ccccc1 + COCC=O: ΔH 58.3 kJ/mol
  broken: C-C in COCC(=O)C=CCCc1ccccc1 405.2, Br-H in Br 364.7
  formed: C-Br in BrC=CCCc1ccccc1 339.9, C-H in COCC=O 371.7